## Computed bonds broken and formed (isolated molecules, 298.15 K, bond dissociation enthalpies in kcal/mol, ±0.5 kcal/mol)

CC(C)c1cccc(C(=O)CS)c1 + C -> CCS + CC(C)c1cccc(C=O)c1
Broken: C-C in CC(C)c1cccc(C(=O)CS)c1 76.8, C-H in C 104.7
Formed: C-C in CCS 83.7, C-H in CC(C)c1cccc(C=O)c1 90.9
ΔH = 181.5 - 174.6 = 6.9 kcal/mol

CCc1ncn[nH]1 + OO -> OCCc1ncn[nH]1 + O
Broken: C-H in CCc1ncn[nH]1 101.7, O-O in OO 50.1
Formed: C-O in OCCc1ncn[nH]1 97.3, H-O in O 118.6
ΔH = 151.8 - 215.9 = -64.1 kcal/mol